Tautomeric equilibria, calculated (gas phase, 298.15 K, ±0.7 kcal/mol):

tautomer A	tautomer B	ΔH (A to B) (kcal/mol)	ΔG (A to B) (kcal/mol)	B at equilibrium (%)
COC(=O)c1cc(NC(C)=O)cc(S(C)(=O)=O)c1	C=C(O)Nc1cc(C(=O)OC)cc(S(C)(=O)=O)c1	23.8	24.4	<1
COC(=O)c1cc(NC(C)=O)cc(S(C)(=O)=O)c1	COC(=O)c1cc(N=C(C)O)cc(S(C)(=O)=O)c1	9.5	10.0	<1
COC(=O)c1cc(NC(C)=O)cc([N+](=O)[O-])c1	COC(=O)c1cc(N=C(C)O)cc([N+](=O)[O-])c1	9.3	9.9	<1
COC(=O)c1cc(NC(C)=O)cc([N+](=O)[O-])c1	C=C(O)Nc1cc(C(=O)OC)cc([N+](=O)[O-])c1	23.6	24.2	<1
COC(=O)c1cc(S)cc(C(=O)O)c1	COC(=O)C1=CC(=S)CC(C(=O)O)=C1	25.2	25.1	<1
COC(=O)c1cc(S)cc(NC(C)=O)c1	C=C(O)N=C1CC(=S)C=C(C(=O)OC)C1	50.1	51.2	<1
COC(=O)c1cc(S)cc(NC(C)=O)c1	COC(=O)C1=CC(=S)C=C(N=C(C)O)C1	29.0	29.7	<1
COC(=O)c1cc(S)cc(NC(C)=O)c1	COC(=O)C1=CC(=S)CC(=NC(C)=O)C1	34.0	34.2	<1
COC(=O)c1cc(S)cc(NC(C)=O)c1	COC(=O)C1=CC(S)=CC(=NC(C)=O)C1	30.2	30.1	<1
COc1cc(C(C)=O)cc(S(C)(=O)=O)c1	C=C(O)c1cc(OC)cc(S(C)(=O)=O)c1	12.2	12.6	<1
COc1cc(NC(C)=O)cc([N+](=O)[O-])c1	C=C(O)Nc1cc(OC)cc([N+](=O)[O-])c1	24.4	24.9	<1
COc1cc(NC(C)=O)cc([N+](=O)[O-])c1	COc1cc(N=C(C)O)cc([N+](=O)[O-])c1	10.3	10.5	<1